Electron affinities of radicals (calculated, isolated molecules, 298.15 K, from a machine-learned potential, ±1.9 kJ/mol)

| radical | anion | electron affinity (kJ/mol) |
| --- | --- | --- |
| FC(F)C1CC[N]1 | FC(F)C1CC[N-]1 | 106.8 |
| CC(=O)[CH]CC(O)(O)O | CC(=O)[CH-]CC(O)(O)O | 245.5 |
| CC(=O)CCC([O])(O)O | CC(=O)CCC([O-])(O)O | 308.6 |
| NCCO[SiH2][O] | NCCO[SiH2][O-] | 334.5 |